## Conformers (calculated, gas phase, atoms numbered as in the SMILES, hydrogens last, machine-learned potential, ±0.1 kcal/mol)

### C#C/C=C\C(=C)c1ccncc1

conformer: shape, ΔE (kcal/mol)
- 1: C3-C4-C5-C6 160°; C4-C5-C7-C8 129°, 0.00
- 2: C3-C4-C5-C6 -38°; C4-C5-C7-C8 -33°, 0.10

### CCC[C@H](CO)C1CCC1

- 1: C1-C2-C3-C4 -175°; C2-C3-C4-C5 -58°; C3-C4-C5-O6 -57°; C4-C5-O6-H21 -178°; C3-C4-C7-C8 -170°, 0.00
- 2: C1-C2-C3-C4 -60°; C2-C3-C4-C5 -55°; C3-C4-C5-O6 -57°; C4-C5-O6-H21 -177°; C3-C4-C7-C8 -170°, 0.38
- 3: C1-C2-C3-C4 175°; C2-C3-C4-C5 -168°; C3-C4-C5-O6 65°; C4-C5-O6-H21 -69°; C3-C4-C7-C8 -73°, 1.05
- 4: C1-C2-C3-C4 -177°; C2-C3-C4-C5 -70°; C3-C4-C5-O6 177°; C4-C5-O6-H21 -64°; C3-C4-C7-C8 -166°, 1.23
- 5: C1-C2-C3-C4 63°; C2-C3-C4-C5 -176°; C3-C4-C5-O6 -64°; C4-C5-O6-H21 -70°; C3-C4-C7-C8 -80°, 1.46

### CC[C@]1(NO)N(C(=O)NCO)[C@]1(C)N(C)C(C)=O

- 1: C1-C2-C3-N4 -47°; C2-C3-N4-O5 97°; C3-N4-O5-H25 -124°; C3-N6-C7-O8 -30°; N6-C7-N9-C10 -177°; hydrogen bond N4-H···O8 2.10 Å; hydrogen bond N9-H···O18 1.91 Å, 0.00
- 2: C1-C2-C3-N4 72°; C2-C3-N4-O5 91°; C3-N4-O5-H25 -14°; C3-N6-C7-O8 151°; N6-C7-N9-C10 -180°; hydrogen bond O5-H···O18 2.02 Å; hydrogen bond O11-H···O8 2.26 Å, 3.13
- 3: C1-C2-C3-N4 72°; C2-C3-N4-O5 -171°; C3-N4-O5-H25 96°; C3-N6-C7-O8 -46°; N6-C7-N9-C10 167°; hydrogen bond O5-H···O8 2.12 Å, 3.64
- 4: C1-C2-C3-N4 155°; C2-C3-N4-O5 52°; C3-N4-O5-H25 128°; C3-N6-C7-O8 -46°; N6-C7-N9-C10 167°, 4.87
- 5: C1-C2-C3-N4 -55°; C2-C3-N4-O5 64°; C3-N4-O5-H25 111°; C3-N6-C7-O8 -47°; N6-C7-N9-C10 167°, 4.89

### C#C/C=C/C=N\NC(C)=O

- 1: C3-C4-C5-N6 -180°; C5-N6-N7-C8 -180°; N6-N7-C8-C9 0°, 0.00
- 2: C3-C4-C5-N6 -38°; C5-N6-N7-C8 -173°; N6-N7-C8-C9 -10°, 2.81
- 3: C3-C4-C5-N6 179°; C5-N6-N7-C8 64°; N6-N7-C8-C9 158°, 3.26